# Calculated heats of reaction (isolated molecules, 298.15 K, from a machine-learned potential, ±0.6 kcal/mol)

reaction	reaction enthalpy (kcal/mol)	Gibbs energy of reaction (kcal/mol)	log10 K
C1CC2SCNC2O1 + ClCl = ClC12CCOC1NCS2 + Cl	-29.2	-28.7	21.1
N#CC1COC(S)C1 + O = NC(=O)C1COC(S)C1	-18.9	-7.3	5.3
C=CC1(P(C)C)CC1 + BrBr = CP(C)C1(C(Br)CBr)CC1	-27.6	-15.4	11.3
O=C(CCl)OCF + O = O=C(CO)OCF + Cl	1.1	1.7	-1.3
OCN1C=CCC1 + ClCl = OC(Cl)N1C=CCC1 + Cl	-36.4	-36.0	26.4
CS(=O)(=O)C(N)CC=O + ClCl = NC(CC=O)S(=O)(=O)CCl + Cl	-21.9	-21.2	15.6
CC(=O)N=CC(C)C + [H][H] = CC(=O)NCC(C)C	-32.6	-24.1	17.7
COCCC(C)C(N)=O + C = CC(N)=O + CCCCOC	5.8	1.6	-1.2
C=CNC(C=C)P(C)C + ClCl = C=CNC(Cl)(C=C)P(C)C + Cl	-33.5	-32.5	23.8
C#Cc1nnc(CN)o1 + [H][H] = C=Cc1nnc(CN)o1	-47.4	-38.4	28.2
C#CC=CC1CC1C + O = C#CCC(O)C1CC1C	-7.0	4.2	-3.0